Computed enthalpies of isomers (isolated molecules, 298.15 K, ±0.009 eV)

C9H17NOS:

isomer: ΔH relative to the lowest isomer listed (eV)
CS[C@@H]1CCCC[C@@H]1NC(C)=O: 0.000
CS[C@@H]1CCCC[C@H]1NC(C)=O: 0.028

C11H16F3N2O2P:

C[P@@](COC(F)(F)F)[C@H]1CC[C@H]1OCc1cn[nH]c1: 0.000
C[P@@](COC(F)(F)F)[C@H]1CC[C@@H]1OCc1cn[nH]c1: 0.013
C[P@@](COC(F)(F)F)[C@@H]1CC[C@@H]1OCc1cn[nH]c1: 0.036
C[P@@](COC(F)(F)F)[C@@H]1CC[C@H]1OCc1cn[nH]c1: 0.039

C6H8O3:

O=C(/C=C\O)C[C@@H]1CO1: 0.000
O=C(/C=C/O)C[C@@H]1CO1: 0.336

C9H14OS:

C=CC/C=C/O[C@@H](C=C)SC: 0.000
C=CC/C=C\O[C@@H](C=C)SC: 0.010

C4H7N:

CC(C)C#N: 0.000
C1=CNCC1: 0.703
C/C=C/C=N: 0.771
C=CC(=C)N: 0.858
C=CCC=N: 1.038
N=CC1CC1: 1.213
NC1=CCC1: 1.284
N[C@@H]1C=CC1: 1.588
C#C[C@@H](C)N: 1.720
C=C[C@@H]1CN1: 1.723
CC1=C[C@@H]1N: 2.351
NCC1C=C1: 2.680

C12H24:

CC(C)[C@@H]1CCCC[C@H]1C(C)C: 0.000
CC(C)[C@H]1CCCC[C@H]1C(C)C: 0.227

C7H11NO3:

CC(=O)CC/N=C/OC(C)=O: 0.000
CC(=O)CC/N=C\OC(C)=O: 0.012

C4H4N2OS:

O/N=C/c1ccsn1: 0.000
O/N=C\c1ccsn1: 0.062